Computed enthalpies of homolysis of CC(S)=C=O (isolated molecules, 298.15 K, ±0.4 kcal/mol)

bond,radicals formed,enthalpy of homolysis (kcal/mol)
C-C,[CH3] (methyl radical) + O=C=[C]S,80.0
C-S,C[C]=C=O + [SH] (sulfanyl radical),75.0
C-H,[CH2]C(S)=C=O + [H] (hydrogen atom),91.2
S-H,CC([S])=C=O + [H] (hydrogen atom),71.2